Effects of one substituent, computed (isolated molecules, 298.15 K, ±2 kJ/mol)

Bond dissociation enthalpy:

substituent: molecule, product, bond dissociation enthalpy (kJ/mol)
isopropenyl: C=C(C)CC(=O)CCCO, C=C(C)CC(=O)[CH]CCO + [H], 381.0
acetoxy: CC(=O)OCC(=O)CCCO, CC(=O)OCC(=O)[CH]CCO + [H], 382.6
4-(trifluoromethyl)phenyl: O=C(CCCO)Cc1ccc(C(F)(F)F)cc1, O=C([CH]CCO)Cc1ccc(C(F)(F)F)cc1 + [H], 383.3
cyclobutyl: O=C(CCCO)CC1CCC1, O=C([CH]CCO)CC1CCC1 + [H], 383.8
4-methoxyphenyl: COc1ccc(CC(=O)CCCO)cc1, COc1ccc(CC(=O)[CH]CCO)cc1 + [H], 384.0
H: CC(=O)CCCO, CC(=O)[CH]CCO + [H], 384.2
4-methylphenyl: Cc1ccc(CC(=O)CCCO)cc1, Cc1ccc(CC(=O)[CH]CCO)cc1 + [H], 388.5
methylsulfonyl: CS(=O)(=O)CC(=O)CCCO, CS(=O)(=O)CC(=O)[CH]CCO + [H], 389.0

vinyl: C=CCSCC, C=C[CH]SCC + [H], 343.1
4-nitrophenyl: CCSCc1ccc([N+](=O)[O-])cc1, CCS[CH]c1ccc([N+](=O)[O-])cc1 + [H], 343.1
ethynyl: C#CCSCC, C#C[CH]SCC + [H], 344.2
propynyl: CC#CCSCC, CC#C[CH]SCC + [H], 344.5
formyl: CCSCC=O, CCS[CH]C=O + [H], 348.1
phenyl: CCSCc1ccccc1, CCS[CH]c1ccccc1 + [H], 350.4
cyano: CCSCC#N, CCS[CH]C#N + [H], 351.4
acetyl: CCSCC(C)=O, CCS[CH]C(C)=O + [H], 354.9
carboxy: CCSCC(=O)O, CCS[CH]C(=O)O + [H], 357.2
methoxycarbonyl: CCSCC(=O)OC, CCS[CH]C(=O)OC + [H], 359.6
carbamoyl: CCSCC(N)=O, CCS[CH]C(N)=O + [H], 370.3
dimethylamino: CCSCN(C)C, CCS[CH]N(C)C + [H], 372.0
amino: CCSCN, CCS[CH]N + [H], 373.7
nitro: CCSC[N+](=O)[O-], CCS[CH][N+](=O)[O-] + [H], 374.9
methylthio: CCSCSC, CCS[CH]SC + [H], 376.1
mercapto: CCSCS, CCS[CH]S + [H], 377.4
acetamido: CCSCNC(C)=O, CCS[CH]NC(C)=O + [H], 382.7
cyclopropyl: CCSCC1CC1, CCS[CH]C1CC1 + [H], 384.1
chloro: CCSCCl, CCS[CH]Cl + [H], 384.5
hydroxy: CCSCO, CCS[CH]O + [H], 386.1
methyl: CCSCC, C[CH]SCC + [H], 386.2
allyl: C=CCCSCC, C=CC[CH]SCC + [H], 387.0
bromo: CCSCBr, CCS[CH]Br + [H], 387.1
tert-butyl: CCSCC(C)(C)C, CCS[CH]C(C)(C)C + [H], 387.5
ethyl: CCCSCC, CC[CH]SCC + [H], 388.3
methoxy: CCSCOC, CCS[CH]OC + [H], 388.4
methylsulfonyl: CCSCS(C)(=O)=O, CCS[CH]S(C)(=O)=O + [H], 388.7
benzyl: CCSCCc1ccccc1, CCS[CH]Cc1ccccc1 + [H], 388.9
isopropyl: CCSCC(C)C, CCS[CH]C(C)C + [H], 389.1
H: CCSC, [CH2]SCC + [H], 390.1
acetoxy: CCSCOC(C)=O, CCS[CH]OC(C)=O + [H], 390.3
aminomethyl: CCSCCN, CCS[CH]CN + [H], 390.6
trifluoromethyl: CCSCC(F)(F)F, CCS[CH]C(F)(F)F + [H], 392.0
hydroxymethyl: CCSCCO, CCS[CH]CO + [H], 392.2
fluoro: CCSCF, CCS[CH]F + [H], 399.3

Deprotonation enthalpy:

substituent: molecule, product, deprotonation enthalpy (kJ/mol)
methylsulfonyl: CN(CS(C)(=O)=O)C(=O)CN, CN(CS(C)(=O)=O)C(=O)[CH-]N, 1498.2
nitro: CN(C[N+](=O)[O-])C(=O)CN, CN(C[N+](=O)[O-])C(=O)[CH-]N, 1510.4
carbamoyl: CN(CC(N)=O)C(=O)CN, CN(CC(N)=O)C(=O)[CH-]N, 1514.8
cyano: CN(CC#N)C(=O)CN, CN(CC#N)C(=O)[CH-]N, 1519.2
hydroxymethyl: CN(CCO)C(=O)CN, CN(CCO)C(=O)[CH-]N, 1520.8
acetamido: CC(=O)NCN(C)C(=O)CN, CC(=O)NCN(C)C(=O)[CH-]N, 1527.3
hydroxy: CN(CO)C(=O)CN, CN(CO)C(=O)[CH-]N, 1530.8
mercapto: CN(CS)C(=O)CN, CN(CS)C(=O)[CH-]N, 1533.9
acetoxy: CC(=O)OCN(C)C(=O)CN, CC(=O)OCN(C)C(=O)[CH-]N, 1534.8
fluoro: CN(CF)C(=O)CN, CN(CF)C(=O)[CH-]N, 1535.4
trifluoromethyl: CN(CC(F)(F)F)C(=O)CN, CN(CC(F)(F)F)C(=O)[CH-]N, 1536.5
acetyl: CC(=O)CN(C)C(=O)CN, CC(=O)CN(C)C(=O)[CH-]N, 1537.2
methylthio: CSCN(C)C(=O)CN, CSCN(C)C(=O)[CH-]N, 1537.8
formyl: CN(CC=O)C(=O)CN, CN(CC=O)C(=O)[CH-]N, 1538.5
methoxy: COCN(C)C(=O)CN, COCN(C)C(=O)[CH-]N, 1542.7
phenyl: CN(Cc1ccccc1)C(=O)CN, CN(Cc1ccccc1)C(=O)[CH-]N, 1548.7
amino: CN(CN)C(=O)CN, CN(CN)C(=O)[CH-]N, 1549.3
aminomethyl: CN(CCN)C(=O)CN, CN(CCN)C(=O)[CH-]N, 1550.2
ethynyl: C#CCN(C)C(=O)CN, C#CCN(C)C(=O)[CH-]N, 1551.5
4-aminophenyl: CN(Cc1ccc(N)cc1)C(=O)CN, CN(Cc1ccc(N)cc1)C(=O)[CH-]N, 1556.2
benzyl: CN(CCc1ccccc1)C(=O)CN, CN(CCc1ccccc1)C(=O)[CH-]N, 1556.8
dimethylamino: CN(C)CN(C)C(=O)CN, CN(C)CN(C)C(=O)[CH-]N, 1558.6
vinyl: C=CCN(C)C(=O)CN, C=CCN(C)C(=O)[CH-]N, 1559.4
tert-butyl: CN(CC(C)(C)C)C(=O)CN, CN(CC(C)(C)C)C(=O)[CH-]N, 1560.7
cyclopropyl: CN(CC1CC1)C(=O)CN, CN(CC1CC1)C(=O)[CH-]N, 1562.4
trimethylsilyl: CN(C[Si](C)(C)C)C(=O)CN, CN(C[Si](C)(C)C)C(=O)[CH-]N, 1562.4
isopropyl: CC(C)CN(C)C(=O)CN, CC(C)CN(C)C(=O)[CH-]N, 1564.6
ethyl: CCCN(C)C(=O)CN, CCCN(C)C(=O)[CH-]N, 1567.0
H: CN(C)C(=O)CN, CN(C)C(=O)[CH-]N, 1567.7
methyl: CCN(C)C(=O)CN, CCN(C)C(=O)[CH-]N, 1568.2